Conformers, computed (gas phase, atoms numbered as in the SMILES, hydrogens last, from a machine-learned potential, ±0.1 kcal/mol):

**OCC/N=C/C=C/S**

conformer,shape,relative energy (kcal/mol)
1,H9-O1-C2-C3 -47°; O1-C2-C3-N4 58°; C2-C3-N4-C5 134°; N4-C5-C6-C7 -180°; C6-C7-S8-H17 1°,0.00
2,H9-O1-C2-C3 -46°; O1-C2-C3-N4 58°; C2-C3-N4-C5 131°; N4-C5-C6-C7 -179°; C6-C7-S8-H17 -174°,0.42
3,H9-O1-C2-C3 -163°; O1-C2-C3-N4 71°; C2-C3-N4-C5 -105°; N4-C5-C6-C7 -179°; C6-C7-S8-H17 -1°,1.86
4,H9-O1-C2-C3 162°; O1-C2-C3-N4 -71°; C2-C3-N4-C5 106°; N4-C5-C6-C7 179°; C6-C7-S8-H17 172°,2.29
5,H9-O1-C2-C3 45°; O1-C2-C3-N4 -59°; C2-C3-N4-C5 -131°; N4-C5-C6-C7 1°; C6-C7-S8-H17 180°,2.54

**OCC/N=C\C=C/S**

conformer,shape,relative energy (kcal/mol)
1,H9-O1-C2-C3 50°; O1-C2-C3-N4 -56°; C2-C3-N4-C5 -171°; N4-C5-C6-C7 179°; C6-C7-S8-H17 176°; hydrogen bond O1-H···N4 2.27 Å,0.00
2,H9-O1-C2-C3 68°; O1-C2-C3-N4 -66°; C2-C3-N4-C5 104°; N4-C5-C6-C7 174°; C6-C7-S8-H17 173°,1.08
3,H9-O1-C2-C3 68°; O1-C2-C3-N4 -65°; C2-C3-N4-C5 104°; N4-C5-C6-C7 166°; C6-C7-S8-H17 -11°,1.69

**C=C[C@@H](S/C=C/C(=O)OC)C1CCC1**

conformer,shape,relative energy (kcal/mol)
1,C1-C2-C3-S4 116°; C2-C3-S4-C5 -65°; C3-S4-C5-C6 -179°; C5-C6-C7-O8 -1°; C6-C7-O9-C10 179°,0.00
2,C1-C2-C3-S4 117°; C2-C3-S4-C5 -63°; C3-S4-C5-C6 -178°; C5-C6-C7-O8 178°; C6-C7-O9-C10 180°,0.77
3,C1-C2-C3-S4 -117°; C2-C3-S4-C5 61°; C3-S4-C5-C6 171°; C5-C6-C7-O8 2°; C6-C7-O9-C10 -180°,1.32
4,C1-C2-C3-S4 117°; C2-C3-S4-C5 65°; C3-S4-C5-C6 179°; C5-C6-C7-O8 0°; C6-C7-O9-C10 -180°,1.35
5,C1-C2-C3-S4 114°; C2-C3-S4-C5 -68°; C3-S4-C5-C6 178°; C5-C6-C7-O8 -1°; C6-C7-O9-C10 180°,1.41

**O[C@@H](/C=C/c1ccc(F)cc1)Cc1ccccc1**

conformer,shape,relative energy (kcal/mol)
1,H19-O1-C2-C3 -175°; O1-C2-C3-C4 2°; C3-C4-C5-C6 -20°; O1-C2-C12-C13 59°; C2-C12-C13-C14 79°,0.00
2,H19-O1-C2-C3 55°; O1-C2-C3-C4 -134°; C3-C4-C5-C6 159°; O1-C2-C12-C13 172°; C2-C12-C13-C14 93°,0.20
3,H19-O1-C2-C3 46°; O1-C2-C3-C4 -122°; C3-C4-C5-C6 15°; O1-C2-C12-C13 -70°; C2-C12-C13-C14 80°,0.25
4,H19-O1-C2-C3 59°; O1-C2-C3-C4 12°; C3-C4-C5-C6 164°; O1-C2-C12-C13 179°; C2-C12-C13-C14 99°,0.53
5,H19-O1-C2-C3 57°; O1-C2-C3-C4 13°; C3-C4-C5-C6 -163°; O1-C2-C12-C13 179°; C2-C12-C13-C14 94°,0.64

**N#Cc1ccc(CN(C=O)CN)cc1**

conformer,shape,relative energy (kcal/mol)
1,C5-C6-C7-N8 -108°; C6-C7-N8-C9 -97°; C7-N8-C9-O10 0°; C7-N8-C11-N12 65°; N8-C11-N12-H22 77°,0.00
2,C5-C6-C7-N8 -63°; C6-C7-N8-C9 96°; C7-N8-C9-O10 -2°; C7-N8-C11-N12 75°; N8-C11-N12-H22 -61°,0.08
3,C5-C6-C7-N8 107°; C6-C7-N8-C9 96°; C7-N8-C9-O10 0°; C7-N8-C11-N12 -71°; N8-C11-N12-H22 -54°,0.26
4,C5-C6-C7-N8 123°; C6-C7-N8-C9 111°; C7-N8-C9-O10 -175°; C7-N8-C11-N12 104°; N8-C11-N12-H22 -58°,0.73

**OCC/C=C/C=C/C=C/c1cccs1**

conformer,shape,relative energy (kcal/mol)
1,H15-O1-C2-C3 -51°; O1-C2-C3-C4 63°; C2-C3-C4-C5 -106°; C4-C5-C6-C7 179°; C6-C7-C8-C9 179°,0.00
2,H15-O1-C2-C3 176°; O1-C2-C3-C4 -64°; C2-C3-C4-C5 -121°; C4-C5-C6-C7 -180°; C6-C7-C8-C9 -180°,1.29
3,H15-O1-C2-C3 63°; O1-C2-C3-C4 -179°; C2-C3-C4-C5 -117°; C4-C5-C6-C7 179°; C6-C7-C8-C9 180°,1.55
4,H15-O1-C2-C3 176°; O1-C2-C3-C4 -67°; C2-C3-C4-C5 116°; C4-C5-C6-C7 180°; C6-C7-C8-C9 -180°,1.97
5,H15-O1-C2-C3 179°; O1-C2-C3-C4 178°; C2-C3-C4-C5 115°; C4-C5-C6-C7 -180°; C6-C7-C8-C9 -180°,2.51